Conformers (calculated, gas phase, atoms numbered as in the SMILES, hydrogens last, ±0.004 eV)

**O=C(O)CCC(=O)/C=C(/O)CCO**

conformer: shape, energy above the lowest (eV)
- 1: O1-C2-O3-H14 1°; O1-C2-C4-C5 -21°; C2-C4-C5-C6 -67°; C4-C5-C6-O7 -5°; C5-C6-C8-C9 -177°; hydrogen bond O10-H···O13 1.84 Å, 0.000
- 2: O1-C2-O3-H14 0°; O1-C2-C4-C5 1°; C2-C4-C5-C6 -178°; C4-C5-C6-O7 0°; C5-C6-C8-C9 -179°; hydrogen bond O10-H···O13 1.83 Å, 0.030
- 3: O1-C2-O3-H14 0°; O1-C2-C4-C5 -3°; C2-C4-C5-C6 178°; C4-C5-C6-O7 -1°; C5-C6-C8-C9 -164°; hydrogen bond O13-H···O7 1.96 Å, 0.057
- 4: O1-C2-O3-H14 2°; O1-C2-C4-C5 -153°; C2-C4-C5-C6 61°; C4-C5-C6-O7 -2°; C5-C6-C8-C9 -176°; hydrogen bond O10-H···O13 1.82 Å, 0.073
- 5: O1-C2-O3-H14 -1°; O1-C2-C4-C5 156°; C2-C4-C5-C6 -62°; C4-C5-C6-O7 -5°; C5-C6-C8-C9 -165°; hydrogen bond O13-H···O7 1.98 Å, 0.088

**O=C(O)CCC(=O)/C=C(\O)CCO**

- 1: O1-C2-O3-H14 1°; O1-C2-C4-C5 4°; C2-C4-C5-C6 -63°; C4-C5-C6-O7 -51°; C5-C6-C8-C9 -165°; hydrogen bond O10-H···O7 1.66 Å; hydrogen bond O13-H···O1 2.28 Å, 0.000
- 2: O1-C2-O3-H14 -1°; O1-C2-C4-C5 -7°; C2-C4-C5-C6 177°; C4-C5-C6-O7 -1°; C5-C6-C8-C9 180°; hydrogen bond O10-H···O7 1.64 Å, 0.052
- 3: O1-C2-O3-H14 0°; O1-C2-C4-C5 -11°; C2-C4-C5-C6 -68°; C4-C5-C6-O7 -15°; C5-C6-C8-C9 179°; hydrogen bond O10-H···O7 1.66 Å, 0.100
- 4: O1-C2-O3-H14 0°; O1-C2-C4-C5 7°; C2-C4-C5-C6 -173°; C4-C5-C6-O7 9°; C5-C6-C8-C9 -178°; hydrogen bond O10-H···O7 1.66 Å, 0.122
- 5: O1-C2-O3-H14 2°; O1-C2-C4-C5 -155°; C2-C4-C5-C6 61°; C4-C5-C6-O7 3°; C5-C6-C8-C9 180°; hydrogen bond O10-H···O7 1.66 Å, 0.150

**O=C(O)CCC(=O)/C=C(\O)Oc1ccccc1**

- 1: O1-C2-O3-H18 0°; O1-C2-C4-C5 -13°; C2-C4-C5-C6 -66°; C4-C5-C6-O7 -18°; C5-C6-C8-C9 179°; hydrogen bond O10-H···O7 1.49 Å, 0.000
- 2: O1-C2-O3-H18 1°; O1-C2-C4-C5 -9°; C2-C4-C5-C6 -65°; C4-C5-C6-O7 -27°; C5-C6-C8-C9 179°; hydrogen bond O10-H···O7 1.48 Å, 0.001
- 3: O1-C2-O3-H18 0°; O1-C2-C4-C5 -1°; C2-C4-C5-C6 177°; C4-C5-C6-O7 0°; C5-C6-C8-C9 179°; hydrogen bond O10-H···O7 1.50 Å, 0.035
- 4: O1-C2-O3-H18 -1°; O1-C2-C4-C5 157°; C2-C4-C5-C6 -62°; C4-C5-C6-O7 -9°; C5-C6-C8-C9 179°; hydrogen bond O10-H···O7 1.50 Å, 0.064

**O=C(O)CCC(=O)/C=C(/O)c1ccc(Cl)cc1**

- 1: O1-C2-O3-H18 1°; O1-C2-C4-C5 -9°; C2-C4-C5-C6 -63°; C4-C5-C6-O7 -17°; C5-C6-C8-C9 -160°, 0.000
- 2: O1-C2-O3-H18 1°; O1-C2-C4-C5 -12°; C2-C4-C5-C6 -67°; C4-C5-C6-O7 -16°; C5-C6-C8-C9 -34°, 0.006
- 3: O1-C2-O3-H18 1°; O1-C2-C4-C5 -13°; C2-C4-C5-C6 -67°; C4-C5-C6-O7 -15°; C5-C6-C8-C9 -35°, 0.029
- 4: O1-C2-O3-H18 176°; O1-C2-C4-C5 -109°; C2-C4-C5-C6 -77°; C4-C5-C6-O7 4°; C5-C6-C8-C9 -175°; hydrogen bond O3-H···O7 1.78 Å, 0.054
- 5: O1-C2-O3-H18 0°; O1-C2-C4-C5 -5°; C2-C4-C5-C6 176°; C4-C5-C6-O7 -4°; C5-C6-C8-C9 -177°, 0.055